## Conformers, computed (gas phase, atoms numbered as in the SMILES, hydrogens last, ±0.1 kcal/mol)

### CC(C)CO/C=C\[C@H]1CO1

{"conformer": "1", "shape": "C1-C2-C4-O5 180°; C2-C4-O5-C6 -73°; C4-O5-C6-C7 159°; C6-C7-C8-C9 151°", "energy_above_the_lowest_kcal_per_mol": 0.00}
{"conformer": "2", "shape": "C1-C2-C4-O5 -62°; C2-C4-O5-C6 176°; C4-O5-C6-C7 166°; C6-C7-C8-C9 149°", "energy_above_the_lowest_kcal_per_mol": 0.27}
{"conformer": "3", "shape": "C1-C2-C4-O5 62°; C2-C4-O5-C6 180°; C4-O5-C6-C7 170°; C6-C7-C8-C9 151°", "energy_above_the_lowest_kcal_per_mol": 0.29}
{"conformer": "4", "shape": "C1-C2-C4-O5 -62°; C2-C4-O5-C6 178°; C4-O5-C6-C7 167°; C6-C7-C8-C9 149°", "energy_above_the_lowest_kcal_per_mol": 0.56}

### CC(=O)Oc1ccc(C(F)(F)F)cn1

{"conformer": "1", "shape": "C1-C2-O4-C5 -180°; C2-O4-C5-C6 57°; C7-C8-C9-F10 -48°", "energy_above_the_lowest_kcal_per_mol": 0.00}
{"conformer": "2", "shape": "C1-C2-O4-C5 -172°; C2-O4-C5-C6 -106°; C7-C8-C9-F10 -86°", "energy_above_the_lowest_kcal_per_mol": 0.14}
{"conformer": "3", "shape": "C1-C2-O4-C5 -30°; C2-O4-C5-C6 146°; C7-C8-C9-F10 150°", "energy_above_the_lowest_kcal_per_mol": 2.91}

### CSCC(=O)Nc1ccc2cnc(NO)cc2n1

{"conformer": "1", "shape": "C1-S2-C3-C4 -66°; S2-C3-C4-O5 152°; C3-C4-N6-C7 -178°; C4-N6-C7-C8 2°; N12-C13-N14-O15 -156°", "energy_above_the_lowest_kcal_per_mol": 0.00}
{"conformer": "2", "shape": "C1-S2-C3-C4 66°; S2-C3-C4-O5 -153°; C3-C4-N6-C7 -179°; C4-N6-C7-C8 -6°; N12-C13-N14-O15 156°", "energy_above_the_lowest_kcal_per_mol": 0.00}
{"conformer": "3", "shape": "C1-S2-C3-C4 65°; S2-C3-C4-O5 -152°; C3-C4-N6-C7 180°; C4-N6-C7-C8 -5°; N12-C13-N14-O15 20°; hydrogen bond O15-H···N12 1.91 Å", "energy_above_the_lowest_kcal_per_mol": 2.51}
{"conformer": "4", "shape": "C1-S2-C3-C4 -164°; S2-C3-C4-O5 -141°; C3-C4-N6-C7 178°; C4-N6-C7-C8 0°; N12-C13-N14-O15 -156°", "energy_above_the_lowest_kcal_per_mol": 2.65}
{"conformer": "5", "shape": "C1-S2-C3-C4 -74°; S2-C3-C4-O5 -87°; C3-C4-N6-C7 -176°; C4-N6-C7-C8 0°; N12-C13-N14-O15 -155°", "energy_above_the_lowest_kcal_per_mol": 3.22}